# Conformers (calculated, gas phase, atoms numbered as in the SMILES, hydrogens last, ±0.4 kJ/mol)

## CP(C)c1[nH]cc2cccc(/C=N\O)c12

conformer: shape | ΔE (kJ/mol)
1: C1-P2-C4-N5 1°; C10-C11-C12-N13 -34°; C12-N13-O14-H28 -177° | 0.00
2: C1-P2-C4-N5 -41°; C10-C11-C12-N13 -33°; C12-N13-O14-H28 -176° | 1.14
3: C1-P2-C4-N5 122°; C10-C11-C12-N13 36°; C12-N13-O14-H28 177° | 4.00

## CP(C)c1[nH]ccc1Nc1ncc2ncncc2n1

1: C1-P2-C4-N5 52°; C7-C8-N9-C10 -2°; C8-N9-C10-N11 180° | 0.00
2: C1-P2-C4-N5 -128°; C7-C8-N9-C10 0°; C8-N9-C10-N11 -180° | 4.76
3: C1-P2-C4-N5 62°; C7-C8-N9-C10 -121°; C8-N9-C10-N11 179° | 6.32
4: C1-P2-C4-N5 -129°; C7-C8-N9-C10 81°; C8-N9-C10-N11 -171° | 6.90

## CP(C)c1[nH]nc2c1C[C@@H]2F

conformer: shape; ΔE (kJ/mol)
1: C1-P2-C4-N5 -128°; 0.00
2: C1-P2-C4-N5 66°; 7.28